**Conformers, computed (gas phase, atoms numbered as in the SMILES, hydrogens last, ±0.4 kJ/mol)**

**FC(F)(F)[C@H]1COC[C@@H]1/N=C\c1ccccn1**

| conformer | shape | relative energy (kJ/mol) |
| --- | --- | --- |
| 1 | F1-C2-C5-C6 65°; C8-C9-N10-C11 97°; N10-C11-C12-C13 156° | 0.0 |
| 2 | F1-C2-C5-C6 66°; C8-C9-N10-C11 95°; N10-C11-C12-C13 158° | 0.1 |
| 3 | F1-C2-C5-C6 59°; C8-C9-N10-C11 87°; N10-C11-C12-C13 160° | 1.2 |
| 4 | F1-C2-C5-C6 -172°; C8-C9-N10-C11 153°; N10-C11-C12-C13 -158° | 9.8 |

**FC(F)(F)[C@H]1COCS1**

| conformer | shape | relative energy (kJ/mol) |
| --- | --- | --- |
| 1 | F1-C2-C5-C6 -55° | 0.0 |
| 2 | F1-C2-C5-C6 -60° | 0.8 |

**FC(F)(F)[C@H]1COCSC1**

| conformer | shape | relative energy (kJ/mol) |
| --- | --- | --- |
| 1 | F1-C2-C5-C6 58°; C2 on C5 equatorial | 0.0 |
| 2 | F1-C2-C5-C6 59°; C2 on C5 axial | 12.3 |
| 3 | F1-C2-C5-C6 54° | 20.8 |

**FC(F)(F)[C@H]1CS[C@]2(C(F)(F)F)CCN[C@H]12**

| conformer | shape | relative energy (kJ/mol) |
| --- | --- | --- |
| 1 | F1-C2-C5-C6 179°; S7-C8-C9-F10 57° | 0.0 |
| 2 | F1-C2-C5-C6 -179°; S7-C8-C9-F10 56° | 4.1 |
| 3 | F1-C2-C5-C6 -178°; S7-C8-C9-F10 -62° | 6.0 |
| 4 | F1-C2-C5-C6 57°; S7-C8-C9-F10 60° | 10.0 |

**FC(F)(F)[C@H]1CSC[C@H]2NCC[C@@H]21**

| conformer | shape | relative energy (kJ/mol) |
| --- | --- | --- |
| 1 | F1-C2-C5-C6 -67°; C2 on C5 equatorial; N10 on C9 equatorial; C12 on C13 equatorial | 0.0 |
| 2 | F1-C2-C5-C6 -59° | 23.8 |

**FC(F)(F)[C@H]1CSC[C@@H]2NCC[C@H]12**

| conformer | shape | relative energy (kJ/mol) |
| --- | --- | --- |
| 1 | F1-C2-C5-C6 55°; C2 on C5 equatorial; N10 on C9 axial; C12 on C13 equatorial | 0.0 |
| 2 | F1-C2-C5-C6 -63° | 5.5 |
| 3 | F1-C2-C5-C6 176°; C2 on C5 equatorial; N10 on C9 axial; C12 on C13 equatorial | 10.2 |